## Computed reaction thermochemistry (gas phase, 298.15 K, machine-learned potential, ±3 kJ/mol)

reaction: type, ΔH (kJ/mol), Gibbs energy of reaction (kJ/mol)
CC(O[N+](=O)[O-])[N+](=O)[O-] + O (water) = CC(O)[N+](=O)[O-] + O[N+](=O)[O-] (nitric acid): hydrolysis of the nitrate, -2.5, -9.2
CC(O[N+](=O)[O-])[N+](=O)[O-] + ClCl (chlorine) = O=[N+]([O-])OC(CCl)[N+](=O)[O-] + Cl (hydrogen chloride): chlorination of a saturated carbon, -95.7, -94.1
CC(O[N+](=O)[O-])[N+](=O)[O-] + C (methane) = CC (ethane) + O=[N+]([O-])CO[N+](=O)[O-]: exchange of groups with methane, 35.5, 31.2
CC(O[N+](=O)[O-])[N+](=O)[O-] + 3 [H][H] (hydrogen) = CC(N)O[N+](=O)[O-] + 2 O (water): reduction of the nitro group with hydrogen, -475.9, -461.2
CC([SiH3])O[N+](=O)[O-] + ClCl (chlorine) = CC([SiH3])(Cl)O[N+](=O)[O-] + Cl (hydrogen chloride): chlorination of a saturated carbon, -121.1, -115.2
CC([SiH3])O[N+](=O)[O-] + O (water) = CC(O)[SiH3] + O[N+](=O)[O-] (nitric acid): hydrolysis of the nitrate, 29.9, 23.9
CC([SiH3])O[N+](=O)[O-] + C (methane) = CC (ethane) + O=[N+]([O-])OC[SiH3]: exchange of groups with methane, 20.3, 15.9
CC([SiH3])O[N+](=O)[O-] + ClCl (chlorine) = O=[N+]([O-])OC([SiH3])CCl + Cl (hydrogen chloride): chlorination of a saturated carbon, -110.2, -107.4
CCC(C)O[N+](=O)[O-] + ClCl (chlorine) = CC(Cl)C(C)O[N+](=O)[O-] + Cl (hydrogen chloride): chlorination of a saturated carbon, -121.8, -118.4
CCC(C)O[N+](=O)[O-] + C (methane) = CC (ethane) + CCCO[N+](=O)[O-]: exchange of groups with methane, 27.4, 22.7
CCC(C)O[N+](=O)[O-] + ClCl (chlorine) = CCC(C)(Cl)O[N+](=O)[O-] + Cl (hydrogen chloride): chlorination of a saturated carbon, -113.4, -109.0
CCC(C)O[N+](=O)[O-] + O (water) = CCC(C)O + O[N+](=O)[O-] (nitric acid): hydrolysis of the nitrate, 26.8, 20.9
CCCCO[N+](=O)[O-] + C (methane) = CCCC (butane) + CO[N+](=O)[O-] (methyl nitrate): exchange of groups with methane, 23.3, 17.4
CCCCO[N+](=O)[O-] + ClCl (chlorine) = O=[N+]([O-])OCCCCCl + Cl (hydrogen chloride): chlorination of a saturated carbon, -120.3, -117.1
CCCCO[N+](=O)[O-] + ClCl (chlorine) = CC(Cl)CCO[N+](=O)[O-] + Cl (hydrogen chloride): chlorination of a saturated carbon, -132.6, -128.0
CCCCO[N+](=O)[O-] + C (methane) = CCC (propane) + CCO[N+](=O)[O-] (ethyl nitrate): exchange of groups with methane, 10.8, 5.0
CN(C)CCO[N+](=O)[O-] + ClCl (chlorine) = CN(C)C(Cl)CO[N+](=O)[O-] + Cl (hydrogen chloride): chlorination of a saturated carbon, -145.3, -143.5
CN(C)CCO[N+](=O)[O-] + C (methane) = CCN(C)C + CO[N+](=O)[O-] (methyl nitrate): exchange of groups with methane, 20.3, 9.4
CN(C)CCO[N+](=O)[O-] + O (water) = CN(C)CCO + O[N+](=O)[O-] (nitric acid): hydrolysis of the nitrate, 15.7, 8.8
CN(C)CCO[N+](=O)[O-] + C (methane) = CCO[N+](=O)[O-] (ethyl nitrate) + CN(C)C (trimethylamine): exchange of groups with methane, 10.9, 2.8
COCC(C)O[N+](=O)[O-] + ClCl (chlorine) = COCC(CCl)O[N+](=O)[O-] + Cl (hydrogen chloride): chlorination of a saturated carbon, -110.2, -107.1
COCC(C)O[N+](=O)[O-] + C (methane) = CC (ethane) + COCCO[N+](=O)[O-]: exchange of groups with methane, 27.8, 24.3
COCC(C)O[N+](=O)[O-] + O (water) = COCC(C)O + O[N+](=O)[O-] (nitric acid): hydrolysis of the nitrate, 12.8, 8.3
COCC(C)O[N+](=O)[O-] + ClCl (chlorine) = COCC(C)(Cl)O[N+](=O)[O-] + Cl (hydrogen chloride): chlorination of a saturated carbon, -115.0, -110.3
COCCCO[N+](=O)[O-] + ClCl (chlorine) = COCC(Cl)CO[N+](=O)[O-] + Cl (hydrogen chloride): chlorination of a saturated carbon, -115.8, -113.1
COCCCO[N+](=O)[O-] + C (methane) = CCCO[N+](=O)[O-] + COC (dimethyl ether): exchange of groups with methane, 25.2, 17.9
COCCCO[N+](=O)[O-] + ClCl (chlorine) = COC(Cl)CCO[N+](=O)[O-] + Cl (hydrogen chloride): chlorination of a saturated carbon, -142.6, -139.3
COCCCO[N+](=O)[O-] + O (water) = COCCCO + O[N+](=O)[O-] (nitric acid): hydrolysis of the nitrate, 21.7, 17.4
NC(=O)CCO[N+](=O)[O-] + C (methane) = CCCO[N+](=O)[O-] + NC=O (formamide): exchange of groups with methane, 32.1, 22.6
NC(=O)CCO[N+](=O)[O-] + ClCl (chlorine) = NC(=O)CC(Cl)O[N+](=O)[O-] + Cl (hydrogen chloride): chlorination of a saturated carbon, -122.8, -120.3
NC(=O)CCO[N+](=O)[O-] + ClCl (chlorine) = NC(=O)C(Cl)CO[N+](=O)[O-] + Cl (hydrogen chloride): chlorination of a saturated carbon, -111.8, -107.4
NC(=O)CCO[N+](=O)[O-] + O (water) = N (ammonia) + O=C(O)CCO[N+](=O)[O-]: hydrolysis of the C(=O)-N bond, 5.4, 6.4
O=CCCO[N+](=O)[O-] + CO (methanol) = COC(O)CCO[N+](=O)[O-]: addition of methanol to the carbonyl group, -56.6, -1.5
O=CCCO[N+](=O)[O-] + ClCl (chlorine) = O=CC(Cl)CO[N+](=O)[O-] + Cl (hydrogen chloride): chlorination of a saturated carbon, -107.7, -105.3
O=CCCO[N+](=O)[O-] + [H][H] (hydrogen) = O=[N+]([O-])OCCCO: hydrogenation of the C=O bond, -76.9, -41.4
O=CCCO[N+](=O)[O-] + O (water) = O=[N+]([O-])OCCC(O)O: hydration of the carbonyl group, -36.5, 12.6
O=[N+]([O-])CCO[N+](=O)[O-] + O (water) = O=[N+]([O-])CCO + O[N+](=O)[O-] (nitric acid): hydrolysis of the nitrate, 7.3, 2.5
O=[N+]([O-])CCO[N+](=O)[O-] + C (methane) = CCO[N+](=O)[O-] (ethyl nitrate) + C[N+](=O)[O-] (nitromethane): exchange of groups with methane, 1.8, -10.3
O=[N+]([O-])CCO[N+](=O)[O-] + 3 [H][H] (hydrogen) = NCCO[N+](=O)[O-] + 2 O (water): reduction of the nitro group with hydrogen, -446.0, -432.7
O=[N+]([O-])CCO[N+](=O)[O-] + ClCl (chlorine) = O=[N+]([O-])CC(Cl)O[N+](=O)[O-] + Cl (hydrogen chloride): chlorination of a saturated carbon, -115.3, -113.6
O=[N+]([O-])OCCB(O)O + ClCl (chlorine) = O=[N+]([O-])OCC(Cl)B(O)O + Cl (hydrogen chloride): chlorination of a saturated carbon, -97.6, -94.4
O=[N+]([O-])OCCB(O)O + C (methane) = CB(O)O + CCO[N+](=O)[O-] (ethyl nitrate): exchange of groups with methane, 5.1, -5.3
O=[N+]([O-])OCCB(O)O + C (methane) = CCB(O)O + CO[N+](=O)[O-] (methyl nitrate): exchange of groups with methane, 27.8, 19.2
O=[N+]([O-])OCCB(O)O + ClCl (chlorine) = O=[N+]([O-])OC(Cl)CB(O)O + Cl (hydrogen chloride): chlorination of a saturated carbon, -116.5, -113.0
O=[N+]([O-])OCCC1CC1 + [H][H] (hydrogen) = CCCCCO[N+](=O)[O-]: opening of the three-membered ring with hydrogen, -150.8, -119.3
O=[N+]([O-])OCCC1CC1 + ClCl (chlorine) = O=[N+]([O-])OCCC1(Cl)CC1 + Cl (hydrogen chloride): chlorination of a saturated carbon, -124.8, -120.5
O=[N+]([O-])OCCC1CC1 + [H][H] (hydrogen) = CC(C)CCO[N+](=O)[O-]: opening of the three-membered ring with hydrogen, -156.4, -122.6
O=[N+]([O-])OCCC1CC1 + C (methane) = CC1CC1 (methylcyclopropane) + CCO[N+](=O)[O-] (ethyl nitrate): exchange of groups with methane, 11.9, 3.6